Geometry, computed (gas phase, Å, at the energy minimum)

O=S(=O)(N[C@@]12CCCCS[C@H]1SCC2)[C@H]1CCOc2snnc21, C13H19N3O3S4

42
O=S(=O)(N[C@@]12CCCCS[C@H]1SCC2)[C@H]1CCOc2snnc21
H -0.802 -2.900 1.901
C 1.837 3.286 -2.466
S -0.942 0.446 -1.600
C -1.225 -2.781 -0.838
H 2.543 -0.827 1.046
H 2.128 -0.966 3.284
H 0.026 -0.826 4.432
C 0.535 1.452 -1.359
H 1.235 1.458 -3.407
H -0.910 -2.591 -1.861
H 0.238 0.558 3.354
O 1.309 4.314 -1.599
H 1.127 0.203 1.107
H 2.761 2.915 -2.016
S -3.058 -2.661 1.083
C -0.703 -1.703 0.117
H 1.333 0.752 -1.104
N -1.229 -0.382 -0.255
O -2.012 1.374 -1.770
S -1.588 -0.768 2.681
S 0.322 4.703 0.869
C 0.821 -1.742 0.208
H -0.811 -3.737 -0.512
N -0.203 2.282 0.915
H -3.166 -3.737 -1.061
H -0.084 2.584 -3.086
H 1.210 -1.513 -0.788
O -0.593 -0.480 -2.634
N -0.301 3.330 1.652
C -2.736 -2.805 -0.703
H -3.194 -1.968 -1.224
C 0.722 3.804 -0.516
H 2.068 3.798 -3.394
C -1.369 -2.080 1.464
H -1.520 0.199 0.531
C 1.240 -1.225 2.704
H 1.134 -2.309 2.789
C 0.356 2.495 -0.307
C 0.077 -0.520 3.388
C 0.839 2.166 -2.682
H 1.116 -2.775 0.415
C 1.469 -0.825 1.242

Rotational constants (GHz): 0.335, 0.158, 0.132

O=S(=O)(N[C@@]12CCN[C@@]1(OC(F)(F)F)CCS2)c1ccncc1, C12H14F3N3O3S2

37
O=S(=O)(N[C@@]12CCN[C@@]1(OC(F)(F)F)CCS2)c1ccncc1
C 1.257 2.561 0.271
C -0.994 -1.082 1.248
C 0.044 -0.618 -0.904
C 0.780 3.629 2.339
C -2.499 -3.125 -0.218
O 1.755 1.517 -2.037
H -0.431 5.450 -0.060
O 3.329 1.082 -0.155
C -0.510 -1.748 -0.020
N 1.199 -0.082 -0.167
C -1.763 0.178 0.788
O -1.659 -2.268 -0.793
C 0.492 -1.407 -2.130
F -3.443 -2.524 0.518
C 1.355 2.566 1.656
H 0.528 3.607 -1.454
H -0.355 -1.611 -2.778
H -2.836 0.009 0.782
H 0.604 -3.586 -1.991
H 0.372 -3.563 0.342
H 0.831 3.674 3.419
N 0.148 4.643 1.738
C 1.017 -2.718 -1.479
N 0.576 -2.660 -0.055
S -1.275 0.599 -0.943
H 1.844 -0.791 0.164
C 0.615 3.600 -0.379
S 2.002 1.254 -0.656
F -1.887 -4.000 0.603
F -3.115 -3.818 -1.162
C 0.080 4.618 0.406
H 2.103 -2.784 -1.512
H 1.255 -0.875 -2.688
H -0.122 -0.803 1.831
H -1.623 -1.724 1.858
H 1.869 1.775 2.184
H -1.541 1.025 1.433

Rotational constants (GHz): 0.464, 0.155, 0.135

O=S(=O)(N[C@@]12CCN[C@]1(OC(F)(F)F)CCS2)c1ccncc1, C12H14F3N3O3S2

37
O=S(=O)(N[C@@]12CCN[C@]1(OC(F)(F)F)CCS2)c1ccncc1
H -0.409 -0.564 -3.018
C -0.038 -2.576 -2.292
C 3.318 -0.345 -1.534
H -1.828 -1.288 -2.256
H 0.397 1.260 -1.506
C 1.571 -1.148 0.694
H 0.228 3.053 1.138
C -0.745 -1.220 -2.214
C -2.828 1.996 3.134
C -2.797 1.672 1.781
H -3.681 1.719 3.739
H -0.711 -3.390 -2.025
F 3.838 0.241 -2.600
C -0.782 3.001 3.040
H 0.345 -1.477 2.461
C -1.680 2.051 1.057
H 2.507 -1.674 0.878
O -1.307 2.947 -1.336
H 1.901 -2.954 -1.516
C 0.413 -1.808 1.428
F 3.795 0.280 -0.453
F 3.789 -1.603 -1.481
S -1.590 1.714 -0.675
C -0.649 2.737 1.684
C -0.258 -0.625 -0.891
H 1.681 -0.109 0.999
O 1.988 -0.293 -1.624
H 0.348 -2.762 -3.294
H -3.605 1.135 1.307
N -0.222 0.829 -0.829
O -2.730 0.925 -1.016
N 1.038 -2.490 -1.294
N -1.846 2.641 3.766
H -0.000 3.528 3.571
C 1.171 -1.189 -0.769
S -1.118 -1.325 0.552
H 0.495 -2.891 1.393

Rotational constants (GHz): 0.384, 0.161, 0.153

O=S(=O)(N[C@@]12CCN[C@@H]1C[C@H](CCO)CC2)c1cccnc1, C15H23N3O3S

45
O=S(=O)(N[C@@]12CCN[C@@H]1C[C@H](CCO)CC2)c1cccnc1
H 0.441 3.496 2.339
C -0.609 3.246 2.390
O -1.647 -1.362 -4.482
H -0.976 -1.662 0.088
H 0.056 -1.490 -5.534
H -1.966 -1.500 -3.589
C 0.155 -0.433 -2.208
C 0.506 -1.725 -1.472
O -0.178 0.128 4.376
H 2.747 -0.613 0.038
H -0.924 -0.256 -2.105
C 0.698 -0.444 0.717
H 2.601 -0.380 1.773
C 0.871 0.730 -1.528
C -1.000 1.964 2.757
C -2.779 3.904 2.159
H 0.011 -2.589 -1.922
H 1.951 0.592 -1.638
H 2.760 -2.905 0.370
H 0.018 -2.548 -4.132
H -0.563 1.122 0.016
H -4.326 2.469 2.573
H 0.290 0.490 -4.139
H -3.468 4.699 1.908
C -0.238 -1.546 -4.488
H 1.583 -1.900 -1.563
H 1.063 1.654 0.416
H -2.669 0.664 3.133
C 2.086 -2.412 1.074
N -0.020 -0.397 2.007
H -0.126 -1.315 2.428
N -1.484 4.211 2.089
C 2.161 -0.880 0.916
O 1.484 1.371 3.001
C 0.494 0.853 -0.056
C 0.113 -1.670 0.003
H 2.363 -2.732 2.076
N 0.666 -2.744 0.827
C -3.262 2.650 2.529
C -2.352 1.654 2.837
C 0.502 -0.485 -3.693
H 1.578 -0.661 -3.801
H 0.553 -3.653 0.401
S 0.209 0.740 3.145
H 0.625 1.664 -2.036

Rotational constants (GHz): 0.384, 0.172, 0.138

O=S(=O)(N[C@@]12CCN[C@H]1C[C@@H](CCO)CC2)c1cccnc1, C15H23N3O3S

45
O=S(=O)(N[C@@]12CCN[C@H]1C[C@@H](CCO)CC2)c1cccnc1
H -1.068 0.253 -0.658
C -1.989 1.020 -3.965
H -0.544 -1.991 -3.399
H 0.443 1.396 2.667
C 0.343 0.876 1.712
H 0.683 1.555 0.926
N 1.599 -0.284 -0.636
C -0.335 -1.595 0.179
H -2.879 1.485 -4.367
C 3.217 -1.532 1.550
H 3.451 -2.082 2.464
O -2.363 1.881 3.799
O 1.689 -2.109 -2.362
C -2.043 2.585 2.605
H -1.438 -0.121 2.336
C -1.859 -0.362 -3.964
N 2.631 -0.200 1.837
H 2.522 -2.745 -0.167
C 1.189 -0.377 1.723
H 4.140 -1.411 0.986
H 2.379 0.289 -0.330
S 1.736 -0.689 -2.199
C 1.106 -1.183 0.425
H 2.907 0.148 2.744
H 1.658 -3.047 1.342
H -2.734 3.418 2.453
C -0.705 -0.923 -3.431
C 0.257 -0.062 -2.929
H -1.057 3.011 2.778
H -3.060 1.348 1.185
H -0.615 -2.296 0.970
H -1.748 2.296 0.511
H -3.262 1.557 3.720
C -2.038 1.692 1.377
H -2.299 -0.716 0.126
H 0.794 -1.042 2.509
C 2.134 -2.278 0.733
H -0.430 -2.133 -0.765
N -1.057 1.858 -3.492
C 0.048 1.315 -2.989
H -2.644 -0.982 -4.370
C -1.263 -0.379 0.213
C -1.119 0.477 1.476
O 2.823 0.084 -2.709
H 0.802 1.995 -2.613

Rotational constants (GHz): 0.324, 0.236, 0.160

O=S(=O)(N[C@@]12CCN[C@@H]1C[C@H](F)N2)[C@H]1Cc2ncsc2C1, C12H17FN4O2S2

38
O=S(=O)(N[C@@]12CCN[C@@H]1C[C@H](F)N2)[C@H]1Cc2ncsc2C1
H -2.692 -1.474 2.077
H 0.205 0.548 -4.244
H 2.551 0.947 -2.335
H 1.702 1.422 -4.569
S -1.395 -0.628 -0.153
O -2.119 -1.779 -0.598
N 0.358 2.374 -3.249
O -2.055 0.633 -0.010
C -0.268 1.933 -2.001
C -0.085 -2.836 2.741
S 0.494 -4.107 3.723
H 2.042 0.871 0.050
C 0.594 0.738 -1.454
H 1.261 -2.054 1.211
N -1.521 -2.723 4.567
N -0.113 -0.516 -1.175
H -0.810 -4.270 5.803
H -0.021 -0.132 1.625
C -1.141 -2.234 3.347
C -0.218 2.986 -0.902
H -0.212 4.001 -1.292
H -0.122 -2.964 0.595
C 1.607 0.465 -2.587
C -1.739 -1.152 2.502
C 0.983 1.170 -3.794
H 1.791 -0.600 -2.728
C -0.735 -3.713 4.882
N 1.142 1.250 -0.206
H -1.057 2.861 -0.222
H -0.275 -1.109 -1.976
H -1.281 1.595 -2.206
H 1.093 3.034 -3.022
H 1.162 3.055 0.834
F 2.152 3.248 -0.889
C -0.649 -0.994 1.410
H -1.907 -0.221 3.037
C 1.069 2.661 -0.174
C 0.211 -2.286 1.382

Rotational constants (GHz): 0.629, 0.135, 0.132